**Enthalpies of homolysis (computed, isolated molecules, 298.15 K, ±1.9 kJ/mol)**

CP(C)CC(=O)N=[N+]=[N-]:

| bond | radicals formed | enthalpy of homolysis (kJ/mol) |
| --- | --- | --- |
| C-H | [CH2]P(C)CC(=O)N=[N+]=[N-] + [H] (hydrogen atom) | 410.8 |
| C-H | CP(C)[CH]C(=O)N=[N+]=[N-] + [H] (hydrogen atom) | 374.3 |
| C-C | [CH2]P(C)C + [N-]=[N+]=N[C]=O | 361.9 |
| C-N | CP(C)C[C]=O + [N]=[N+]=[N-] | 328.0 |
| C-P | [CH3] (methyl radical) + C[P]CC(=O)N=[N+]=[N-] | 313.2 |
| C-P | C[P]C + [CH2]C(=O)N=[N+]=[N-] | 293.0 |

Nc1nc[nH]n1:

| bond | radicals formed | enthalpy of homolysis (kJ/mol) |
| --- | --- | --- |
| C-H | Nc1n[c][nH]n1 + [H] (hydrogen atom) | 494.8 |
| C-N | [NH2] (amino radical) + [c]1nc[nH]n1 | 476.2 |
| N-H | [NH]c1nc[nH]n1 + [H] (hydrogen atom) | 399.9 |
| N-H | NC1=N[N]C=N1 + [H] (hydrogen atom) | 388.3 |

CCC(O)(C#N)C(N)=O:

| bond | radicals formed | enthalpy of homolysis (kJ/mol) |
| --- | --- | --- |
| N-H | CCC(O)(C#N)C([NH])=O + [H] (hydrogen atom) | 482.5 |
| O-H | CCC([O])(C#N)C(N)=O + [H] (hydrogen atom) | 453.7 |
| C-N | CCC(O)([C]=O)C#N + [NH2] (amino radical) | 435.3 |
| C-H | [CH2]CC(O)(C#N)C(N)=O + [H] (hydrogen atom) | 426.7 |
| C-C | CC[C](O)C(N)=O + [C]#N | 424.1 |
| C-H | C[CH]C(O)(C#N)C(N)=O + [H] (hydrogen atom) | 420.1 |
| C-C | [CH3] (methyl radical) + [CH2]C(O)(C#N)C(N)=O | 388.0 |
| C-O | CC[C](C#N)C(N)=O + [OH] (hydroxyl radical) | 346.2 |
| C-C | CC[C](O)C#N + N[C]=O | 312.7 |
| C-C | [CH2]C (ethyl radical) + N#C[C](O)C(N)=O | 295.3 |

CC(=O)NC1C2CC21:

| bond | radicals formed | enthalpy of homolysis (kJ/mol) |
| --- | --- | --- |
| C-H | CC(=O)NC1[C]2CC21 + [H] (hydrogen atom) | 467.9 |
| N-H | CC(=O)[N]C1C2CC21 + [H] (hydrogen atom) | 433.1 |
| C-H | CC(=O)NC1C2[CH]C21 + [H] (hydrogen atom) | 425.9 |
| C-H | [CH2]C(=O)NC1C2CC21 + [H] (hydrogen atom) | 411.6 |
| C-H | CC(=O)N[C]1C2CC12 + [H] (hydrogen atom) | 411.0 |
| C-N | CC([NH])=O + [CH]1C2CC12 | 404.2 |
| C-N | C[C]=O (acetyl radical) + [NH]C1C2CC12 | 388.9 |
| C-C | [CH3] (methyl radical) + O=[C]NC1C2CC21 | 365.7 |

CC(=O)OC=O:

| bond | radicals formed | enthalpy of homolysis (kJ/mol) |
| --- | --- | --- |
| C-H | [CH2]C(=O)OC=O + [H] (hydrogen atom) | 411.5 |
| C-H | CC(=O)O[C]=O + [H] (hydrogen atom) | 408.9 |
| C-O | C[C]=O (acetyl radical) + [O]C=O | 395.5 |
| C-C | [CH3] (methyl radical) + O=[C]OC=O | 395.0 |
| C-O | CC([O])=O + [CH]=O (formyl radical) | 383.5 |

CC(C)C1=NOCC1:

| bond | radicals formed | enthalpy of homolysis (kJ/mol) |
| --- | --- | --- |
| C-C | C[CH]C (isopropyl radical) + [C]1=NOCC1 | 435.7 |
| C-H | [CH2]C(C)C1=NOCC1 + [H] (hydrogen atom) | 426.6 |
| C-H | CC(C)C1=NO[CH]C1 + [H] (hydrogen atom) | 388.9 |
| C-H | CC(C)C1=NOC[CH]1 + [H] (hydrogen atom) | 350.4 |
| C-H | C[C](C)C1=NOCC1 + [H] (hydrogen atom) | 346.8 |
| C-C | [CH3] (methyl radical) + C[CH]C1=NOCC1 | 311.1 |